Calculated vibrations (isolated molecules, harmonic)

Cl[C@@H]1C=CCC[C@@H]1Cl, C6H8Cl2:

Harmonic vibrations (cm^-1): 99, 162, 191, 250, 283, 366, 446, 467, 561, 651, 714, 764, 834, 881, 928, 975, 986, 998, 1056, 1076, 1126, 1168, 1221, 1241, 1271, 1285, 1332, 1358, 1378, 1393, 1424, 1482, 1503, 1698, 3022, 3061, 3070, 3078, 3112, 3121, 3166, 3193
Zero-point energy: 3.496 eV
Entropy at 298.15 K (vibrations below 60 cm^-1 counted as 60): 364.6 J/(mol K)
Rotational constants (GHz): 1.828, 1.317, 0.900

Cl[C@@H]1C=CCC[C@H]1Cl, C6H8Cl2:

Harmonic vibrations (cm^-1): 96, 163, 211, 225, 303, 347, 440, 508, 562, 672, 715, 768, 822, 860, 910, 943, 989, 998, 1047, 1086, 1129, 1171, 1206, 1229, 1271, 1280, 1348, 1363, 1389, 1399, 1434, 1477, 1489, 1701, 3038, 3050, 3081, 3111, 3119, 3130, 3167, 3193
Zero-point energy: 3.499 eV
Entropy at 298.15 K (vibrations below 60 cm^-1 counted as 60): 364.4 J/(mol K)
Rotational constants (GHz): 1.930, 1.175, 0.949

O=C(CC(F)(F)F)[C@@H](c1nnn[nH]1)c1nnns1, C6H4F3N7OS:

Harmonic vibrations (cm^-1): 22, 25, 37, 65, 70, 94, 100, 134, 162, 244, 257, 287, 313, 319, 346, 411, 511, 542, 549, 565, 592, 639, 668, 684, 694, 729, 743, 777, 819, 847, 872, 889, 944, 968, 1010, 1051, 1068, 1075, 1086, 1110, 1162, 1187, 1200, 1256, 1267, 1273, 1293, 1322, 1336, 1376, 1383, 1462, 1481, 1485, 1569, 1795, 3086, 3090, 3160, 3586
Zero-point energy: 3.539 eV
Entropy at 298.15 K (vibrations below 60 cm^-1 counted as 60): 531.1 J/(mol K)
Rotational constants (GHz): 0.458, 0.330, 0.214

CC(=O)[C@@]1(O)CC[C@H](O)c2nncc(C(F)F)c2C1, C12H14F2N2O3:

Harmonic vibrations (cm^-1): 40, 44, 64, 70, 77, 94, 119, 159, 194, 218, 223, 235, 281, 300, 321, 353, 363, 383, 416, 423, 453, 470, 501, 518, 526, 567, 572, 582, 618, 622, 649, 696, 744, 799, 811, 854, 876, 903, 924, 957, 970, 980, 1019, 1024, 1056, 1082, 1096, 1105, 1126, 1144, 1155, 1176, 1202, 1210, 1232, 1258, 1274, 1294, 1300, 1323, 1341, 1350, 1376, 1377, 1389, 1397, 1404, 1418, 1434, 1458, 1472, 1480, 1485, 1489, 1495, 1504, 1611, 1632, 1762, 2972, 3030, 3052, 3055, 3058, 3080, 3103, 3112, 3117, 3128, 3169, 3223, 3663, 3683
Zero-point energy: 7.028 eV
Entropy at 298.15 K (vibrations below 60 cm^-1 counted as 60): 557.5 J/(mol K)
Rotational constants (GHz): 0.441, 0.363, 0.227

NC(=O)CNCS, C3H8N2OS:

Harmonic vibrations (cm^-1): 44, 69, 137, 227, 267, 304, 359, 444, 511, 523, 577, 676, 696, 731, 811, 882, 975, 992, 1092, 1103, 1167, 1241, 1293, 1321, 1364, 1395, 1475, 1487, 1507, 1596, 1773, 2710, 3040, 3082, 3101, 3144, 3550, 3594, 3741
Zero-point energy: 3.286 eV
Entropy at 298.15 K (vibrations below 60 cm^-1 counted as 60): 379.9 J/(mol K)
Rotational constants (GHz): 4.276, 1.086, 0.994

O=C(O)CCCCCCc1ccccc1, C13H18O2:

Harmonic vibrations (cm^-1): 21, 39, 42, 48, 67, 109, 130, 203, 231, 249, 277, 311, 352, 386, 413, 470, 489, 523, 541, 590, 627, 629, 661, 710, 723, 751, 774, 802, 827, 862, 864, 887, 926, 956, 982, 991, 1004, 1008, 1018, 1046, 1053, 1084, 1100, 1114, 1126, 1150, 1171, 1180, 1200, 1203, 1229, 1238, 1272, 1312, 1320, 1324, 1331, 1352, 1355, 1382, 1392, 1404, 1419, 1427, 1467, 1482, 1488, 1493, 1499, 1502, 1513, 1533, 1631, 1653, 1810, 3021, 3027, 3031, 3039, 3040, 3050, 3061, 3072, 3083, 3088, 3092, 3103, 3165, 3167, 3183, 3191, 3205, 3770
Zero-point energy: 7.820 eV
Entropy at 298.15 K (vibrations below 60 cm^-1 counted as 60): 512.2 J/(mol K)
Rotational constants (GHz): 0.966, 0.327, 0.273